# Electron affinities of radicals, computed (isolated molecules, 298.15 K, ±2 kJ/mol)

radical                                 anion                                    electron affinity (kJ/mol)
[NH]CCC=NCS                             [NH-]CCC=NCS                             109
[NH]c1ccc(Cl)o1                         [NH-]c1ccc(Cl)o1                         140
O=CCC(=O)N[CH]C(=O)O                    O=CCC(=O)N[CH-]C(=O)O                    200
[CH2]C(=O)Nc1ccc(C)c(C(C)=O)c1          [CH2-]C(=O)Nc1ccc(C)c(C(C)=O)c1          206
N#C[CH]C#CCCCl                          N#C[CH-]C#CCCCl                          213
[CH2]C(=O)c1cc(NC(C)=O)ccc1C            [CH2-]C(=O)c1cc(NC(C)=O)ccc1C            220
NCCC=NC[S]                              NCCC=NC[S-]                              229
Cc1cc(C(=O)c2cc(F)oc2Br)c(N)c([O])c1F   Cc1cc(C(=O)c2cc(F)oc2Br)c(N)c([O-])c1F   245
Cc1cc(C(=O)c2cc(F)oc2Br)c([NH])c(O)c1F  Cc1cc(C(=O)c2cc(F)oc2Br)c([NH-])c(O)c1F  265
CC(=O)[N]c1ccc(C)c(C(C)=O)c1            CC(=O)[N-]c1ccc(C)c(C(C)=O)c1            280
[NH]C(=O)c1ccc2cc(C3CC3)oc2c1           [NH-]C(=O)c1ccc2cc(C3CC3)oc2c1           290
COC[N]S(=O)(=O)c1cccc(SC)c1             COC[N-]S(=O)(=O)c1cccc(SC)c1             335
Cc1nc2ccc(C([O])=O)cc2[nH]1             Cc1nc2ccc(C(=O)[O-])cc2[nH]1             342
O=C[CH]C(=O)NCC(=O)O                    O=C[CH-]C(=O)NCC(=O)O                    349
O=CCC(=O)[N]CC(=O)O                     O=CCC(=O)[N-]CC(=O)O                     385
[O]C(=O)CNC(=O)CC=O                     O=CCC(=O)NCC(=O)[O-]                     404